# Computed bond dissociation enthalpies (gas phase, 298.15 K, some bonds left out, ±1.9 kJ/mol)

## C=CCCN(C)N=O

| bond | radicals formed | bond dissociation enthalpy (kJ/mol) |
| --- | --- | --- |
| C-H | [CH]=CCCN(C)N=O + [H] (hydrogen atom) | 467 |
| C-H | C=[C]CCN(C)N=O + [H] (hydrogen atom) | 450 |
| C-C | [CH]=C (vinyl radical) + [CH2]CN(C)N=O | 422 |
| C-H | [CH2]N(CCC=C)N=O + [H] (hydrogen atom) | 377 |
| C-H | C=C[CH]CN(C)N=O + [H] (hydrogen atom) | 360 |
| C-N | [CH2]CC=C + C[N]N=O | 292 |
| C-N | C=CCC[N]N=O + [CH3] (methyl radical) | 287 |
| C-C | [CH2]C=C (allyl radical) + [CH2]N(C)N=O | 270 |
| N-N | C=CCC[N]C + [N]=O | 192 |

## C=CCN(C)N=O

| bond | radicals formed | bond dissociation enthalpy (kJ/mol) |
| --- | --- | --- |
| C-H | [CH]=CCN(C)N=O + [H] (hydrogen atom) | 469 |
| C-H | C=[C]CN(C)N=O + [H] (hydrogen atom) | 458 |
| C-H | [CH2]N(CC=C)N=O + [H] (hydrogen atom) | 377 |
| C-C | [CH]=C (vinyl radical) + [CH2]N(C)N=O | 376 |
| C-H | C=C[CH]N(C)N=O + [H] (hydrogen atom) | 340 |
| C-N | C=CC[N]N=O + [CH3] (methyl radical) | 290 |
| C-N | [CH2]C=C (allyl radical) + C[N]N=O | 228 |
| N-N | C=CC[N]C + [N]=O | 194 |

## CC#CCN(C)N=O

| bond | radicals formed | bond dissociation enthalpy (kJ/mol) |
| --- | --- | --- |
| C-C | [CH3] (methyl radical) + [C]#CCN(C)N=O | 529 |
| C-C | [C]#CC + [CH2]N(C)N=O | 466 |
| C-H | [CH2]C#CCN(C)N=O + [H] (hydrogen atom) | 383 |
| C-H | [CH2]N(CC#CC)N=O + [H] (hydrogen atom) | 378 |
| C-H | CC#C[CH]N(C)N=O + [H] (hydrogen atom) | 332 |
| C-N | CC#CC[N]N=O + [CH3] (methyl radical) | 291 |
| C-N | [CH2]C#CC + C[N]N=O | 233 |
| N-N | CC#CC[N]C + [N]=O | 194 |

## CC(=O)CCN(C)N=O

| bond | radicals formed | bond dissociation enthalpy (kJ/mol) |
| --- | --- | --- |
| C-H | [CH2]C(=O)CCN(C)N=O + [H] (hydrogen atom) | 404 |
| C-H | CC(=O)[CH]CN(C)N=O + [H] (hydrogen atom) | 396 |
| C-H | CC(=O)C[CH]N(C)N=O + [H] (hydrogen atom) | 381 |
| C-H | [CH2]N(CCC(C)=O)N=O + [H] (hydrogen atom) | 379 |
| C-C | [CH3] (methyl radical) + CN(CC[C]=O)N=O | 360 |
| C-C | C[C]=O (acetyl radical) + [CH2]CN(C)N=O | 358 |
| C-C | [CH2]C(C)=O + [CH2]N(C)N=O | 314 |
| C-N | [CH2]CC(C)=O + C[N]N=O | 296 |
| C-N | CC(=O)CC[N]N=O + [CH3] (methyl radical) | 294 |
| N-N | C[N]CCC(C)=O + [N]=O | 196 |

## CC(=O)CN(C)N=O

| bond | radicals formed | bond dissociation enthalpy (kJ/mol) |
| --- | --- | --- |
| C-H | [CH2]C(=O)CN(C)N=O + [H] (hydrogen atom) | 405 |
| C-H | [CH2]N(CC(C)=O)N=O + [H] (hydrogen atom) | 380 |
| C-C | [CH3] (methyl radical) + CN(C[C]=O)N=O | 360 |
| C-H | CC(=O)[CH]N(C)N=O + [H] (hydrogen atom) | 349 |
| C-C | C[C]=O (acetyl radical) + [CH2]N(C)N=O | 301 |
| C-N | CC(=O)C[N]N=O + [CH3] (methyl radical) | 294 |
| C-N | [CH2]C(C)=O + C[N]N=O | 262 |
| N-N | C[N]CC(C)=O + [N]=O | 192 |

## CC(=O)NCN(C)N=O

| bond | radicals formed | bond dissociation enthalpy (kJ/mol) |
| --- | --- | --- |
| N-H | CC(=O)[N]CN(C)N=O + [H] (hydrogen atom) | 459 |
| C-N | C[C]=O (acetyl radical) + CN(C[NH])N=O | 412 |
| C-H | [CH2]C(=O)NCN(C)N=O + [H] (hydrogen atom) | 411 |
| C-H | [CH2]N(CNC(C)=O)N=O + [H] (hydrogen atom) | 381 |
| C-C | [CH3] (methyl radical) + CN(CN[C]=O)N=O | 376 |
| C-N | CC([NH])=O + [CH2]N(C)N=O | 368 |
| C-H | CC(=O)N[CH]N(C)N=O + [H] (hydrogen atom) | 365 |
| C-N | CC(=O)NC[N]N=O + [CH3] (methyl radical) | 300 |
| C-N | [CH2]NC(C)=O + C[N]N=O | 276 |
| N-N | C[N]CNC(C)=O + [N]=O | 198 |